## Proton affinities (computed, isolated molecules, 298.15 K, from a machine-learned potential, ±2 kJ/mol)

### OCCc1cccc2ccccc12 (1-(2-hydroxyethyl)naphthalene)

ion formed: atom | proton affinity (kJ/mol)
[OH2+]CCc1cccc2ccccc12: O | 822.0

### Sc1cccc2ccccc12 (1-mercaptonaphthalene)

[SH2+]c1cccc2ccccc12: S | 807.4

### c1ccc2c(-c3ccncc3)cccc2c1 (1-(4-pyridyl)naphthalene)

c1ccc2c(-c3cc[nH+]cc3)cccc2c1: N | 957.9